Conformers (calculated, isolated molecules, atoms numbered as in the SMILES, hydrogens last, from a machine-learned potential, ±0.1 kcal/mol)

c1cc2c[nH]cc2nc1CNc1cc2nnncc2cn1:

| conformer | shape | ΔE (kcal/mol) |
| --- | --- | --- |
| 1 | N8-C9-C10-N11 0°; C9-C10-N11-C12 178°; C10-N11-C12-C13 -179° | 0.00 |
| 2 | N8-C9-C10-N11 126°; C9-C10-N11-C12 -65°; C10-N11-C12-C13 -3° | 1.21 |
| 3 | N8-C9-C10-N11 124°; C9-C10-N11-C12 -67°; C10-N11-C12-C13 -3° | 1.22 |
| 4 | N8-C9-C10-N11 15°; C9-C10-N11-C12 69°; C10-N11-C12-C13 -158° | 1.97 |
| 5 | N8-C9-C10-N11 -68°; C9-C10-N11-C12 -74°; C10-N11-C12-C13 161° | 2.59 |

CC(=O)O[C@@H](C#N)CCF:

| conformer | shape | ΔE (kcal/mol) |
| --- | --- | --- |
| 1 | C1-C2-O4-C5 -179°; C2-O4-C5-C6 78°; O4-C5-C8-C9 64°; C5-C8-C9-F10 60° | 0.00 |
| 2 | C1-C2-O4-C5 -179°; C2-O4-C5-C6 77°; O4-C5-C8-C9 178°; C5-C8-C9-F10 -62° | 0.19 |
| 3 | C1-C2-O4-C5 -179°; C2-O4-C5-C6 153°; O4-C5-C8-C9 -179°; C5-C8-C9-F10 -61° | 0.52 |
| 4 | C1-C2-O4-C5 174°; C2-O4-C5-C6 163°; O4-C5-C8-C9 -49°; C5-C8-C9-F10 77° | 0.89 |
| 5 | C1-C2-O4-C5 -179°; C2-O4-C5-C6 79°; O4-C5-C8-C9 -61°; C5-C8-C9-F10 -179° | 1.20 |

O=C([C@@H]1CCCCNC1)[C@H]1CCSc2ncncc21:

| conformer | shape | ΔE (kcal/mol) |
| --- | --- | --- |
| 1 | O1-C2-C3-C4 43°; O1-C2-C10-C11 20° | 0.00 |
| 2 | O1-C2-C3-C4 38°; O1-C2-C10-C11 -98° | 0.59 |
| 3 | O1-C2-C3-C4 41°; O1-C2-C10-C11 -99° | 0.60 |
| 4 | O1-C2-C3-C4 57°; O1-C2-C10-C11 115° | 1.22 |
| 5 | O1-C2-C3-C4 59°; O1-C2-C10-C11 113° | 1.48 |

O=C(CSC/C=N/O)Nc1ncnn1C[C@@H]1CCCCN1:

| conformer | shape | ΔE (kcal/mol) |
| --- | --- | --- |
| 1 | O1-C2-C3-S4 -32°; C2-C3-S4-C5 -71°; C3-S4-C5-C6 64°; S4-C5-C6-N7 -128°; C6-N7-O8-H27 161°; C15 on C16 equatorial; hydrogen bond N9-H···N21 1.90 Å | 0.00 |
| 2 | O1-C2-C3-S4 151°; C2-C3-S4-C5 -64°; C3-S4-C5-C6 -63°; S4-C5-C6-N7 109°; C6-N7-O8-H27 180°; C15 on C16 equatorial | 1.43 |
| 3 | O1-C2-C3-S4 144°; C2-C3-S4-C5 -57°; C3-S4-C5-C6 -65°; S4-C5-C6-N7 0°; C6-N7-O8-H27 -180°; C15 on C16 equatorial | 2.11 |
| 4 | O1-C2-C3-S4 -84°; C2-C3-S4-C5 -96°; C3-S4-C5-C6 87°; S4-C5-C6-N7 -89°; C6-N7-O8-H27 -151°; hydrogen bond O8-H···N11 1.88 Å; hydrogen bond N9-H···N7 1.97 Å | 5.16 |
| 5 | O1-C2-C3-S4 89°; C2-C3-S4-C5 -82°; C3-S4-C5-C6 -75°; S4-C5-C6-N7 110°; C6-N7-O8-H27 -179°; hydrogen bond N9-H···N21 1.98 Å | 5.23 |

O=C(CSC/C=N\O)Nc1ncnn1C[C@@H]1CCCCN1:

| conformer | shape | ΔE (kcal/mol) |
| --- | --- | --- |
| 1 | O1-C2-C3-S4 111°; C2-C3-S4-C5 -62°; C3-S4-C5-C6 79°; S4-C5-C6-N7 79°; C6-N7-O8-H27 177°; C15 on C16 equatorial | 0.00 |
| 2 | O1-C2-C3-S4 93°; C2-C3-S4-C5 146°; C3-S4-C5-C6 67°; S4-C5-C6-N7 -110°; C6-N7-O8-H27 -180°; C15 on C16 equatorial; hydrogen bond N9-H···N21 1.86 Å | 1.20 |
| 3 | O1-C2-C3-S4 84°; C2-C3-S4-C5 -59°; C3-S4-C5-C6 -57°; S4-C5-C6-N7 -87°; C6-N7-O8-H27 -179°; C15 on C16 axial | 2.90 |
| 4 | O1-C2-C3-S4 -150°; C2-C3-S4-C5 -159°; C3-S4-C5-C6 64°; S4-C5-C6-N7 -107°; C6-N7-O8-H27 -179°; C15 on C16 axial | 3.24 |
| 5 | O1-C2-C3-S4 143°; C2-C3-S4-C5 -61°; C3-S4-C5-C6 174°; S4-C5-C6-N7 93°; C6-N7-O8-H27 179°; C15 on C16 axial | 4.13 |

O=CCC(=O)Cc1ccccc1:

| conformer | shape | ΔE (kcal/mol) |
| --- | --- | --- |
| 1 | O1-C2-C3-C4 3°; C2-C3-C4-O5 119°; C3-C4-C6-C7 -42°; C4-C6-C7-C8 106° | 0.00 |
| 2 | O1-C2-C3-C4 -131°; C2-C3-C4-O5 -19°; C3-C4-C6-C7 61°; C4-C6-C7-C8 -108° | 0.81 |